A distorted molecule: calculated positions (Å) and forces (eV/Å, ±0.009); atoms in the order of the SMILES, hydrogens last

**C=NCC(C)=O**

Energy above the relaxed shape: 1.649 eV

atom x y z Fx Fy Fz
C1 -0.053 -2.071 0.956 -0.803 0.588 -2.210
N2 0.123 -1.149 0.039 -1.380 -3.930 -0.004
C3 0.862 0.014 0.281 1.866 -0.379 4.595
C4 0.118 1.304 0.048 1.320 -1.630 -0.397
C5 -0.783 1.083 -1.101 0.599 8.192 -2.109
O6 0.427 2.264 0.703 -0.799 0.647 -0.361
H7 -0.614 -3.065 0.799 0.799 1.876 -0.477
H8 0.229 -1.958 1.974 0.752 0.456 0.944
H9 1.833 0.018 -0.257 -0.706 -0.010 0.006
H10 1.123 -0.039 1.429 0.085 0.716 -1.770
H11 -0.306 0.680 -1.967 0.633 -0.234 -0.313
H12 -1.569 0.529 -0.898 -3.688 -2.722 1.226
H13 -1.254 2.278 -1.439 1.321 -3.571 0.873